Computed geometry of Cc1ccc(C(C)C)c(C#N)c1, C11H13N (gas phase, Å, at the energy minimum)

25
Cc1ccc(C(C)C)c(C#N)c1 C11H13N
C -1.1584 -1.3614 1.0913
H 1.9901 0.0603 -0.5997
C 0.0179 -2.0961 1.1320
H -1.1277 2.1606 -0.7848
N -3.4686 1.1512 0.4282
H 0.6513 2.8764 0.8007
C -2.4565 0.5873 0.4325
H -0.6475 -3.4981 2.6188
C 0.8556 2.7450 -0.2608
C -0.0813 0.4209 -0.1867
H 0.0824 2.5508 -2.8938
C 0.0686 -3.4396 1.8016
C 1.0948 -0.3276 -0.1324
C 1.1455 -1.5559 0.5105
H 1.1692 1.2055 -2.5505
H -2.0535 -1.7388 1.5673
H 1.8849 2.4013 -0.3678
H -0.5432 0.8990 -2.8465
H 0.7752 3.7159 -0.7487
C 0.1617 1.5899 -2.3863
H 2.0777 -2.1055 0.5348
C -0.1209 1.7550 -0.8937
C -1.2083 -0.1234 0.4409
H 1.0613 -3.6397 2.2004
H -0.1703 -4.2331 1.0928

Rotational constants (GHz): 1.323, 0.719, 0.519